Bonds broken and formed, computed (gas phase, 298.15 K, bond dissociation enthalpies in kcal/mol, ±0.5 kcal/mol):

CCC(C)C=[N+]=[N-] + bromine (BrBr) -> bromomethane (CBr) + CC(C=[N+]=[N-])CBr
Broken: C-C in CCC(C)C=[N+]=[N-] 90.3, Br-Br in bromine (BrBr) 46.0
Formed: C-Br in bromomethane (CBr) 70.2, C-Br in CC(C=[N+]=[N-])CBr 72.0
ΔH = 136.3 - 142.2 = -5.9 kcal/mol

CCC(C)CCBr + methane (C) -> CC(C)CCBr + ethane (CC)
Broken: C-C in CCC(C)CCBr 86.9, C-H in methane (C) 104.7
Formed: C-C in CC(C)CCBr 88.5, C-H in ethane (CC) 101.0
ΔH = 191.6 - 189.5 = 2.1 kcal/mol